# Electron affinities of radicals, calculated (gas phase, 298.15 K, ±3 kJ/mol)

radical,anion,electron affinity (kJ/mol)
[O]C(=Cc1ccc([N+](=O)[O-])cc1)CC1CCC1,O=[N+]([O-])c1ccc(C=C([O-])CC2CCC2)cc1,276
[O]C(=Cc1ccc([N+](=O)[O-])cc1)CC1CO1,O=[N+]([O-])c1ccc(C=C([O-])CC2CO2)cc1,288
[O]C(=Cc1ccc([N+](=O)[O-])cc1)CC(F)F,O=[N+]([O-])c1ccc(C=C([O-])CC(F)F)cc1,305